Conformers (calculated, gas phase, atoms numbered as in the SMILES, hydrogens last, ±0.4 kJ/mol):

O=C(/C=C\Cc1ccccc1)OCOC(F)(F)F

conformer	shape	relative energy (kJ/mol)
1	O1-C2-C3-C4 -8°; C3-C4-C5-C6 106°; C4-C5-C6-C7 -82°; O1-C2-O12-C13 -3°; C2-O12-C13-O14 -81°	0.0
2	O1-C2-C3-C4 5°; C3-C4-C5-C6 -105°; C4-C5-C6-C7 82°; O1-C2-O12-C13 5°; C2-O12-C13-O14 83°	5.4
3	O1-C2-C3-C4 10°; C3-C4-C5-C6 -108°; C4-C5-C6-C7 -99°; O1-C2-O12-C13 0°; C2-O12-C13-O14 177°	5.5
4	O1-C2-C3-C4 14°; C3-C4-C5-C6 -108°; C4-C5-C6-C7 -89°; O1-C2-O12-C13 -4°; C2-O12-C13-O14 -82°	5.7

O=C(/C=C/Cl)OCCCl

conformer	shape	relative energy (kJ/mol)
1	O1-C2-C3-C4 -1°; O1-C2-O6-C7 -1°; C2-O6-C7-C8 81°; O6-C7-C8-Cl9 175°	0.0
2	O1-C2-C3-C4 0°; O1-C2-O6-C7 0°; C2-O6-C7-C8 -79°; O6-C7-C8-Cl9 -64°	0.1
3	O1-C2-C3-C4 -176°; O1-C2-O6-C7 1°; C2-O6-C7-C8 78°; O6-C7-C8-Cl9 62°	1.3
4	O1-C2-C3-C4 -1°; O1-C2-O6-C7 -1°; C2-O6-C7-C8 -179°; O6-C7-C8-Cl9 68°	1.6
5	O1-C2-C3-C4 0°; O1-C2-O6-C7 0°; C2-O6-C7-C8 -180°; O6-C7-C8-Cl9 180°	1.8